Reaction energies (computed, gas phase, 298.15 K, machine-learned potential, ±3 kJ/mol)

| reaction | heat of reaction (kJ/mol) |
| --- | --- |
| FC(Cl)Oc1cccc(C2CC2)c1 + Cl ⇌ FCOc1cccc(C2CC2)c1 + ClCl | 122 |
| FCOc1cc(Cl)cc(C2CC2)c1 + Cl ⇌ FCOc1cccc(C2CC2)c1 + ClCl | 123 |
| C#N + Cc1nc(N(C)C)cs1 ⇌ CN(C)c1csc(C#N)n1 + C | -12 |
| CN(C)c1nc(C#N)sc1[N+](=O)[O-] + O ⇌ CN(C)c1csc(C#N)n1 + O[N+](=O)[O-] | 89 |
| CS(=O)c1cccc(C(=O)CC2CC2)c1 + O ⇌ CSc1cccc(C(=O)CC2CC2)c1 + OO | 210 |
| CSc1cccc(C(O)(O)CC2CC2)c1 ⇌ CSc1cccc(C(=O)CC2CC2)c1 + O | 19 |
| NC=C=Cc1ccc([N+](=O)[O-])c(Cl)c1 + Cl ⇌ NC=C=Cc1ccc([N+](=O)[O-])cc1 + ClCl | 93 |
| NC=C=Cc1ccc(N)cc1 + 2 O ⇌ NC=C=Cc1ccc([N+](=O)[O-])cc1 + 3 [H][H] | 454 |